Computed bond strengths (isolated molecules, 298.15 K, ±0.5 kcal/mol):

CC1CCC(=O)C(CO)C1:

| bond | radicals formed | bond dissociation enthalpy (kcal/mol) |
| --- | --- | --- |
| C-C | CC1C[CH]C(=O)CC1 + [CH2]O | 80.5 |
| C-C | methyl radical, [CH3] + O=C1CC[CH]CC1CO | 89.7 |
| C-H | CC1CCC(=O)[C](CO)C1 + hydrogen atom, [H] | 89.9 |
| C-H | CC1C[CH]C(=O)C(CO)C1 + hydrogen atom, [H] | 91.6 |
| C-H | CC1CCC(=O)C([CH]O)C1 + hydrogen atom, [H] | 95.0 |
| C-O | [CH2]C1CC(C)CCC1=O + hydroxyl radical, [OH] | 96.8 |
| C-H | C[C]1CCC(=O)C(CO)C1 + hydrogen atom, [H] | 97.7 |
| C-H | CC1[CH]CC(=O)C(CO)C1 + hydrogen atom, [H] | 99.1 |
| C-H | CC1[CH]C(CO)C(=O)CC1 + hydrogen atom, [H] | 99.2 |
| C-H | [CH2]C1CCC(=O)C(CO)C1 + hydrogen atom, [H] | 102.3 |
| O-H | CC1CCC(=O)C(C[O])C1 + hydrogen atom, [H] | 107.2 |

CC1CCC(=O)C(N(C)C)C1:

| bond | radicals formed | bond dissociation enthalpy (kcal/mol) |
| --- | --- | --- |
| C-N | CC1C[CH]C(=O)CC1 + C[N]C | 69.9 |
| C-N | C[N]C1CC(C)CCC1=O + methyl radical, [CH3] | 77.2 |
| C-H | CC1CCC(=O)[C](N(C)C)C1 + hydrogen atom, [H] | 79.4 |
| C-C | methyl radical, [CH3] + CN(C)C1C[CH]CCC1=O | 89.9 |
| C-H | CC1C[CH]C(=O)C(N(C)C)C1 + hydrogen atom, [H] | 92.7 |
| C-H | [CH2]N(C)C1CC(C)CCC1=O + hydrogen atom, [H] | 93.3 |
| C-H | C[C]1CCC(=O)C(N(C)C)C1 + hydrogen atom, [H] | 97.9 |
| C-H | CC1[CH]C(N(C)C)C(=O)CC1 + hydrogen atom, [H] | 98.1 |
| C-H | CC1[CH]CC(=O)C(N(C)C)C1 + hydrogen atom, [H] | 98.9 |
| C-H | [CH2]C1CCC(=O)C(N(C)C)C1 + hydrogen atom, [H] | 102.1 |

CC1CCC(=O)C(N)C1:

| bond | radicals formed | bond dissociation enthalpy (kcal/mol) |
| --- | --- | --- |
| C-H | CC1CCC(=O)[C](N)C1 + hydrogen atom, [H] | 74.7 |
| C-N | CC1C[CH]C(=O)CC1 + amino radical, [NH2] | 79.1 |
| C-C | methyl radical, [CH3] + NC1C[CH]CCC1=O | 89.4 |
| C-H | CC1C[CH]C(=O)C(N)C1 + hydrogen atom, [H] | 95.4 |
| C-H | C[C]1CCC(=O)C(N)C1 + hydrogen atom, [H] | 97.4 |
| C-H | CC1[CH]CC(=O)C(N)C1 + hydrogen atom, [H] | 99.0 |
| C-H | CC1[CH]C(N)C(=O)CC1 + hydrogen atom, [H] | 99.9 |
| N-H | CC1CCC(=O)C([NH])C1 + hydrogen atom, [H] | 100.7 |
| C-H | [CH2]C1CCC(=O)C(N)C1 + hydrogen atom, [H] | 102.3 |

CC1CCC(=O)C(S)C1:

| bond | radicals formed | bond dissociation enthalpy (kcal/mol) |
| --- | --- | --- |
| C-S | CC1C[CH]C(=O)CC1 + sulfanyl radical, [SH] | 65.9 |
| C-H | CC1CCC(=O)[C](S)C1 + hydrogen atom, [H] | 79.5 |
| S-H | CC1CCC(=O)C([S])C1 + hydrogen atom, [H] | 87.6 |
| C-C | methyl radical, [CH3] + O=C1CC[CH]CC1S | 89.6 |
| C-H | CC1C[CH]C(=O)C(S)C1 + hydrogen atom, [H] | 91.5 |
| C-H | C[C]1CCC(=O)C(S)C1 + hydrogen atom, [H] | 97.6 |
| C-H | CC1[CH]C(S)C(=O)CC1 + hydrogen atom, [H] | 98.0 |
| C-H | CC1[CH]CC(=O)C(S)C1 + hydrogen atom, [H] | 99.1 |
| C-H | [CH2]C1CCC(=O)C(S)C1 + hydrogen atom, [H] | 102.2 |

CC1CCC(=O)C([N+](=O)[O-])C1:

| bond | radicals formed | bond dissociation enthalpy (kcal/mol) |
| --- | --- | --- |
| C-N | CC1C[CH]C(=O)CC1 + O=[N+][O-] | 50.3 |
| C-C | methyl radical, [CH3] + O=C1CC[CH]CC1[N+](=O)[O-] | 89.9 |
| C-H | CC1C[CH]C(=O)C([N+](=O)[O-])C1 + hydrogen atom, [H] | 91.8 |
| C-H | CC1CCC(=O)[C]([N+](=O)[O-])C1 + hydrogen atom, [H] | 94.0 |
| C-H | C[C]1CCC(=O)C([N+](=O)[O-])C1 + hydrogen atom, [H] | 97.8 |
| C-H | CC1[CH]CC(=O)C([N+](=O)[O-])C1 + hydrogen atom, [H] | 99.3 |
| C-H | CC1[CH]C([N+](=O)[O-])C(=O)CC1 + hydrogen atom, [H] | 99.5 |
| C-H | [CH2]C1CCC(=O)C([N+](=O)[O-])C1 + hydrogen atom, [H] | 102.5 |

CCC1CC(Br)CCC1=O:

| bond | radicals formed | bond dissociation enthalpy (kcal/mol) |
| --- | --- | --- |
| C-Br | CCC1C[CH]CCC1=O + bromine atom, [Br] | 71.8 |
| C-C | ethyl radical, [CH2]C + O=C1[CH]CC(Br)CC1 | 81.4 |
| C-H | CC[C]1CC(Br)CCC1=O + hydrogen atom, [H] | 88.9 |
| C-C | methyl radical, [CH3] + [CH2]C1CC(Br)CCC1=O | 89.8 |
| C-H | CCC1CC(Br)C[CH]C1=O + hydrogen atom, [H] | 92.9 |
| C-H | CCC1CC(Br)[CH]CC1=O + hydrogen atom, [H] | 95.9 |
| C-H | CCC1[CH]C(Br)CCC1=O + hydrogen atom, [H] | 96.1 |
| C-H | CCC1C[C](Br)CCC1=O + hydrogen atom, [H] | 98.2 |
| C-H | C[CH]C1CC(Br)CCC1=O + hydrogen atom, [H] | 99.2 |
| C-H | [CH2]CC1CC(Br)CCC1=O + hydrogen atom, [H] | 101.2 |